**Calculated bonds broken and formed (gas phase, 298.15 K, bond dissociation enthalpies in kcal/mol, from a machine-learned potential, ±0.6 kcal/mol)**

CC(=O)CCON=O + S -> CC(=O)CS + CON=O; broken C-C in CC(=O)CCON=O 82.1, S-H in S 90.9; formed C-S in CC(=O)CS 68.3, C-H in CON=O 97.3; ΔH 173.0 - 165.6 = 7.4 kcal/mol

O=C(NCC1CC1)c1cccc(F)c1 + OO -> OC1CC1 + O=C(NCO)c1cccc(F)c1; broken C-C in O=C(NCC1CC1)c1cccc(F)c1 92.3, O-O in OO 50.1; formed C-O in OC1CC1 102.7, C-O in O=C(NCO)c1cccc(F)c1 92.7; ΔH 142.4 - 195.4 = -53.0 kcal/mol

C=C(C)CNC(=O)CC(C)(C)C + Br -> CBr + C=C(C)CNC(=O)CC(C)C; broken C-C in C=C(C)CNC(=O)CC(C)(C)C 86.3, Br-H in Br 87.2; formed C-Br in CBr 70.2, C-H in C=C(C)CNC(=O)CC(C)C 96.9; ΔH 173.5 - 167.1 = 6.4 kcal/mol

CC(C)N1CCC(C=O)CC1=O + CCl -> C + CC(C)N1CCC(Cl)(C=O)CC1=O; broken H-C in CC(C)N1CCC(C=O)CC1=O 86.5, C-Cl in CCl 83.6; formed H-C in C 104.7, C-Cl in CC(C)N1CCC(Cl)(C=O)CC1=O 72.3; ΔH 170.1 - 177.0 = -6.9 kcal/mol

CC(=O)CC(=O)c1cccc(C)c1 + N -> CN + CC(=O)CC(=O)c1ccccc1; broken C-C in CC(=O)CC(=O)c1cccc(C)c1 103.5, N-H in N 107.2; formed C-N in CN 84.2, C-H in CC(=O)CC(=O)c1ccccc1 112.8; ΔH 210.7 - 197.0 = 13.7 kcal/mol